Reaction thermochemistry (calculated, gas phase, 298.15 K, ±0.02 eV)

reaction	heat of reaction (eV)	ΔG (eV)
N#CC(O)C(O)C=O + O → N#CC(O)C(O)C(O)O	-0.411	0.104
N#CC(O)C(O)C=O + C#N → N#CC(O)C(O)C(O)C#N	-0.554	-0.086
CSCC(C)(C)N + ClCl → CC(C)(N)CSCCl + Cl	-1.193	-1.170
CSCC(C)(C)N + OO → CS(=O)CC(C)(C)N + O	-2.286	-2.208
ClC1CCSCS1 + ClCl → ClC1(Cl)CCSCS1 + Cl	-1.129	-1.093
ClC1CCSCS1 + OO → O=S1CCC(Cl)SC1 + O	-2.241	-2.183